Proton affinities (computed, isolated molecules, 298.15 K, from a machine-learned potential, ±0.02 eV)

CCC(O)C(=O)OCCl:

ion formed: atom, proton affinity (eV)
CCC(O)C(=[OH+])OCCl: O, 8.523
CCC([OH2+])C(=O)OCCl: O, 8.224
CCC(O)C(=O)[OH+]CCl: O, 7.751

OCc1ncn[nH]1:

OCc1[nH]nc[nH+]1: N, 9.432
OCc1nc[nH+][nH]1: N, 9.079

CC(=O)Nc1cccc(OCCCC(=O)n2ccnc2[N+](=O)[O-])c1:

CC(=O)Nc1cccc(OCCCC(=O)n2cc[nH+]c2[N+](=O)[O-])c1: N, 9.926
CC(=[OH+])Nc1cccc(OCCCC(=O)n2ccnc2[N+](=O)[O-])c1: O, 9.697
CC(=O)Nc1cccc(OCCCC(=[OH+])n2ccnc2[N+](=O)[O-])c1: O, 9.064
CC(=O)Nc1cccc([OH+]CCCC(=O)n2ccnc2[N+](=O)[O-])c1: O, 8.956

COc1ccc(-c2cccc(CCl)c2)cc1:

C[OH+]c1ccc(-c2cccc(CCl)c2)cc1: O, 8.170

O=P(O)(O)OC(CO)Cc1ccccc1:

OCC(Cc1ccccc1)OP(O)(O)=[OH+]: O, 9.504
O=P(O)(O)[OH+]C(CO)Cc1ccccc1: O, 8.255

O=CCC(CCO)OC(F)(F)F:

O=CCC(CC[OH2+])OC(F)(F)F: O, 8.810
OCCC(CC=[OH+])OC(F)(F)F: O, 8.771

COc1ccc(C2CCCC2)cc1:

C[OH+]c1ccc(C2CCCC2)cc1: O, 8.288